**Calculated electron affinities of radicals (gas phase, 298.15 K, machine-learned potential, ±2 kJ/mol)**

{"radical": "[O]CCc1ccc(-c2ccc(F)cc2)s1", "anion": "[O-]CCc1ccc(-c2ccc(F)cc2)s1", "electron_affinity_kj_per_mol": 236.5}
{"radical": "[O]Cc1ccc(C=O)s1", "anion": "O=Cc1ccc(C[O-])s1", "electron_affinity_kj_per_mol": 253.0}